Enthalpies of isomers, computed (isolated molecules, 298.15 K, machine-learned potential, ±1.4 kJ/mol)

C8H6S:

{"isomer": "c1ccc2sccc2c1", "delta_h_relative_to_the_lowest_isomer_listed_kj_per_mol": 0}
{"isomer": "c1ccc2cscc2c1", "delta_h_relative_to_the_lowest_isomer_listed_kj_per_mol": 39}
{"isomer": "C#Cc1ccccc1S", "delta_h_relative_to_the_lowest_isomer_listed_kj_per_mol": 175}
{"isomer": "C#Cc1ccc(S)cc1", "delta_h_relative_to_the_lowest_isomer_listed_kj_per_mol": 180}
{"isomer": "C#Cc1ccc(C=C)s1", "delta_h_relative_to_the_lowest_isomer_listed_kj_per_mol": 245}

C10H13F3O3S:

{"isomer": "O[C@@]1(OC(F)(F)F)OCC[C@@]23S[C@@H]2CCC[C@@H]13", "delta_h_relative_to_the_lowest_isomer_listed_kj_per_mol": 0}
{"isomer": "O[C@@]1(OC(F)(F)F)OCC[C@@]23S[C@H]2CCC[C@@H]13", "delta_h_relative_to_the_lowest_isomer_listed_kj_per_mol": 109}
{"isomer": "O[C@@]1(OC(F)(F)F)OCC[C@]23S[C@@H]2CCC[C@H]13", "delta_h_relative_to_the_lowest_isomer_listed_kj_per_mol": 113}
{"isomer": "O[C@@]1(OC(F)(F)F)OCC[C@@]23S[C@H]2CCC[C@H]13", "delta_h_relative_to_the_lowest_isomer_listed_kj_per_mol": 235}